Bonds broken and formed, calculated (isolated molecules, 298.15 K, bond dissociation enthalpies in kJ/mol, ±2 kJ/mol)

CC(=O)NC(=O)NCCO + OO (hydrogen peroxide) → OCCO (ethylene glycol) + CC(=O)NC(=O)NO: ΔH -63.1 kJ/mol
  broken: C-N in CC(=O)NC(=O)NCCO 421.2, O-O in OO (hydrogen peroxide) 209.5
  formed: C-O in OCCO (ethylene glycol) 400.5, N-O in CC(=O)NC(=O)NO 293.3